Computed isomers (gas phase, 298.15 K, machine-learned potential, ±1.1 kJ/mol):

C7H8ClNO

isomer: relative enthalpy (kJ/mol)
C#CC[C@H]1C(=O)N[C@@H]1CCl: 0.0
C#CC[C@H]1C(=O)N[C@H]1CCl: 4.3

C11H14F3N5O2

CNc1cc2c(nc1N)[C@H](C(=O)OC(F)(F)F)[C@H](N)NC2: 0.0
CNc1cc2c(nc1N)[C@H](C(=O)OC(F)(F)F)[C@@H](N)NC2: 1.3